Reaction enthalpies from bond strengths (calculated, isolated molecules, 298.15 K, bond dissociation enthalpies in kcal/mol, ±0.5 kcal/mol)

CCC1=CCCC1 + OO -> O + CCC1=C(O)CCC1
Broken: H-C in CCC1=CCCC1 113.8, O-O in OO 50.1
Formed: H-O in O 118.6, C-O in CCC1=C(O)CCC1 112.8
ΔH = 163.9 - 231.4 = -67.5 kcal/mol

CN(C)C1=CCCC1F + Cl -> FC1CCC=C1Cl + CNC
Broken: C-N in CN(C)C1=CCCC1F 100.4, Cl-H in Cl 103.0
Formed: C-Cl in FC1CCC=C1Cl 99.3, N-H in CNC 93.8
ΔH = 203.4 - 193.1 = 10.3 kcal/mol

COC(=O)C1=CCCC1 + Cl -> COC(=O)C1=CCCC1Cl + [H][H]
Broken: C-H in COC(=O)C1=CCCC1 86.1, Cl-H in Cl 103.0
Formed: C-Cl in COC(=O)C1=CCCC1Cl 71.3, H-H in [H][H] 104.1
ΔH = 189.1 - 175.4 = 13.7 kcal/mol